Calculated tautomeric equilibria (isolated molecules, 298.15 K, ±2 kJ/mol)

tautomer A	tautomer B	ΔH (A to B) (kJ/mol)	ΔG (A to B) (kJ/mol)
NCOC(=O)C(O)Cl	NCOC(O)C(=O)Cl	45.9	45.3
NCOC(=O)C(O)Cl	NCOC(O)=C(O)Cl	121.3	123.4
C#CCCC(=O)OC(C=C)C(=O)OC	C#CCCC(=O)OC(C=C)=C(O)OC	90.3	93.3
C#CCCC(=O)OC(C=C)C(=O)OC	C#CCC=C(O)OC(C=C)=C(O)OC	199.0	200.5
C#CCCC(=O)OC(C=C)C(=O)OC	C#CCC=C(O)OC(C=C)C(=O)OC	111.9	112.8
CS(=O)(=O)CNC(=O)CC#N	CS(=O)(=O)CNC(O)=CC#N	59.3	63.5
CS(=O)(=O)CNC(=O)CC#N	CS(=O)(=O)CN=C(O)CC#N	49.6	53.0
Cc1ccc(C(=N)C[N+](=O)[O-])cc1	Cc1ccc(C(=N)C=[N+]([O-])O)cc1	32.3	33.3
Cc1ccc(C(=N)C[N+](=O)[O-])cc1	Cc1ccc(C(N)=C[N+](=O)[O-])cc1	-31.4	-29.4
Cc1ccc(C(=N)C[N+](=O)[O-])cc1	C=c1ccc(=C(N)C[N+](=O)[O-])cc1	78.6	82.0
Cc1ccc(C(=N)C[N+](=O)[O-])cc1	Cc1ccc(C(N)=C=[N+]([O-])O)cc1	154.4	151.3